# Computed bond strengths of O=CC(O)C(O)C(=O)O (gas phase, 298.15 K, from a machine-learned potential, ±2 kJ/mol)

bond: radicals formed, bond dissociation enthalpy (kJ/mol)
- C-C: formyl radical ([CH]=O) + O=C(O)C(O)[CH]O, 336
- C-O: O=C[CH]C(O)C(=O)O + hydroxyl radical ([OH]), 368
- C-C: O=C[CH]O + O=C(O)[CH]O, 237
- C-O: O=CC(O)[CH]C(=O)O + hydroxyl radical ([OH]), 381
- C-C: O=CC(O)[CH]O + O=[C]O, 367
- C-O: O=[C]C(O)C(O)C=O + hydroxyl radical ([OH]), 466
- C-H: O=[C]C(O)C(O)C(=O)O + hydrogen atom ([H]), 393
- C-H: O=C[C](O)C(O)C(=O)O + hydrogen atom ([H]), 334
- O-H: [O]C(C=O)C(O)C(=O)O + hydrogen atom ([H]), 467
- C-H: O=CC(O)[C](O)C(=O)O + hydrogen atom ([H]), 359
- O-H: [O]C(C(=O)O)C(O)C=O + hydrogen atom ([H]), 470
- O-H: [O]C(=O)C(O)C(O)C=O + hydrogen atom ([H]), 472